**Reaction enthalpies from bond strengths (calculated, isolated molecules, 298.15 K, bond dissociation enthalpies in kJ/mol, machine-learned potential, ±2 kJ/mol)**

NC(F)C(=O)NCC=O + hydrogen bromide, Br -> NBr + O=CCNC(=O)CF
Broken: N-C in NC(F)C(=O)NCC=O 368, Br-H in hydrogen bromide, Br 365
Formed: N-Br in NBr 218, C-H in O=CCNC(=O)CF 399
ΔH = 733 - 617 = 116 kJ/mol

NC(F)C(=O)NCCl + water, O -> NC(F)C(=O)NCO + hydrogen chloride, Cl
Broken: C-Cl in NC(F)C(=O)NCCl 324, O-H in water, O 496
Formed: C-O in NC(F)C(=O)NCO 387, Cl-H in hydrogen chloride, Cl 431
ΔH = 820 - 818 = 2 kJ/mol